Calculated positions (Å), a relaxed molecule. Atoms in the order of the SMILES, hydrogens last

CC(=O)NNC(=O)N[C@H]1CO1:

20
CC(=O)NNC(=O)N[C@H]1CO1
C 1.293 -0.116 2.574
C 1.691 -1.117 1.527
O 2.807 -1.569 1.401
N 0.701 -1.498 0.636
N -0.627 -1.221 0.877
C -1.360 -0.410 0.020
O -2.569 -0.382 0.079
N -0.597 0.379 -0.800
C -1.216 1.103 -1.843
C -0.415 1.884 -2.771
O -1.004 0.634 -3.171
H 0.803 0.744 2.121
H 2.189 0.191 3.102
H 0.585 -0.560 3.273
H 0.927 -2.287 0.049
H -1.182 -1.929 1.331
H 0.378 0.151 -0.886
H -2.234 1.374 -1.606
H 0.664 1.866 -2.676
H -0.832 2.764 -3.241

Double bonds: C2=O3, C6=O7

Angles: C1–C2–O3 124°, C1–C2–N4 116°, O3–C2–N4 119°, C2–N4–N5 121°, N4–N5–C6 121°, N5–C6–O7 121°, N5–C6–N8 114°, O7–C6–N8 125°, C6–N8–C9 120°, N8–C9–C10 120°, N8–C9–O11 117°, C10–C9–O11 60°, C9–C10–O11 59°, C9–O11–C10 61°